# Bond strengths of OCc1cc2cccc(CO)c2[nH]1, computed (isolated molecules, 298.15 K, ±2 kJ/mol)

bond	radicals formed	bond dissociation enthalpy (kJ/mol)
C-O	hydroxyl radical ([OH]) + [CH2]c1cc2cccc(CO)c2[nH]1	330.7
C-C	[CH2]O + OCc1cccc2c[c][nH]c12	449.3
C-C	OCc1cc2ccc[c]c2[nH]1 + [CH2]O	429.5
C-O	[CH2]c1cccc2cc(CO)[nH]c12 + hydroxyl radical ([OH])	345.4
O-H	[O]Cc1cc2cccc(CO)c2[nH]1 + hydrogen atom ([H])	442.3
C-H	O[CH]c1cc2cccc(CO)c2[nH]1 + hydrogen atom ([H])	346.1
C-H	OCc1[c]c2cccc(CO)c2[nH]1 + hydrogen atom ([H])	500.9
C-H	OCc1cc2[c]ccc(CO)c2[nH]1 + hydrogen atom ([H])	473.2
C-H	OCc1cc2c[c]cc(CO)c2[nH]1 + hydrogen atom ([H])	473.0
C-H	OCc1cc2cc[c]c(CO)c2[nH]1 + hydrogen atom ([H])	473.0
C-H	O[CH]c1cccc2cc(CO)[nH]c12 + hydrogen atom ([H])	348.8
O-H	[O]Cc1cccc2cc(CO)[nH]c12 + hydrogen atom ([H])	440.8
N-H	OCC1=Cc2cccc(CO)c2[N]1 + hydrogen atom ([H])	399.7